# Electron affinities of radicals (calculated, gas phase, 298.15 K, machine-learned potential, ±0.5 kcal/mol)

radical         anion            electron affinity (kcal/mol)
CC1CCCCC1[O]    CC1CCCCC1[O-]    46.2
CCC1CCCCC1[NH]  CCC1CCCCC1[NH-]  22.2
CCC1CCCCC1[S]   CCC1CCCCC1[S-]   50.4
COC1CCCCC1[O]   COC1CCCCC1[O-]   47.0